## Conformers of OCC/C=C\c1ccncc1 (computed, isolated molecules, atoms numbered as in the SMILES, hydrogens last, machine-learned potential, ±0.004 eV)

conformer: shape, energy above the lowest (eV)
1: H12-O1-C2-C3 62°; O1-C2-C3-C4 -63°; C2-C3-C4-C5 111°; C4-C5-C6-C7 -41°, 0.000
2: H12-O1-C2-C3 177°; O1-C2-C3-C4 -67°; C2-C3-C4-C5 116°; C4-C5-C6-C7 138°, 0.038
3: H12-O1-C2-C3 -177°; O1-C2-C3-C4 64°; C2-C3-C4-C5 139°; C4-C5-C6-C7 39°, 0.055
4: H12-O1-C2-C3 -62°; O1-C2-C3-C4 -179°; C2-C3-C4-C5 107°; C4-C5-C6-C7 143°, 0.075
5: H12-O1-C2-C3 -58°; O1-C2-C3-C4 -63°; C2-C3-C4-C5 104°; C4-C5-C6-C7 85°, 0.113